## Vibrations (calculated, isolated molecules, harmonic)

### C=CON[C@@]1(CC)CCC[C@@H](CSc2cnncn2)N1, C13H21N5OS

Frequencies (harmonic, cm-1): 21, 29, 34, 54, 55, 85, 103, 109, 118, 153, 160, 193, 227, 243, 270, 274, 288, 312, 321, 367, 380, 394, 406, 429, 459, 481, 492, 509, 549, 581, 629, 660, 692, 727, 756, 790, 791, 792, 826, 843, 851, 864, 898, 908, 913, 942, 955, 974, 982, 985, 994, 996, 1020, 1046, 1057, 1068, 1082, 1087, 1120, 1134, 1145, 1167, 1174, 1188, 1197, 1228, 1228, 1250, 1272, 1280, 1290, 1311, 1316, 1326, 1337, 1349, 1368, 1373, 1388, 1402, 1403, 1416, 1422, 1455, 1464, 1476, 1481, 1489, 1494, 1500, 1506, 1509, 1520, 1527, 1569, 1685, 2942, 3026, 3032, 3036, 3041, 3054, 3065, 3080, 3087, 3092, 3108, 3110, 3122, 3126, 3174, 3206, 3209, 3226, 3277, 3467, 3481
Zero-point energy: 215.8 kcal/mol
Entropy at 298.15 K (vibrations below 60 cm^-1 counted as 60): 610.0 J/(mol K)
Rotational constants (GHz): 0.415, 0.205, 0.164

### C=CON[C@@H]1CN(C)CCC[C@@H]1OC(F)(F)F, C10H17F3N2O2

Frequencies (harmonic, cm-1): 33, 38, 47, 61, 66, 87, 131, 172, 183, 202, 238, 257, 277, 281, 312, 338, 375, 400, 432, 453, 476, 502, 520, 539, 596, 632, 637, 669, 712, 724, 778, 828, 855, 867, 895, 903, 923, 938, 943, 984, 1008, 1026, 1040, 1064, 1079, 1115, 1129, 1137, 1150, 1168, 1181, 1188, 1213, 1237, 1241, 1267, 1278, 1306, 1324, 1328, 1337, 1359, 1360, 1373, 1393, 1407, 1411, 1420, 1426, 1432, 1464, 1486, 1492, 1500, 1502, 1504, 1514, 1514, 1690, 2928, 2952, 2993, 3031, 3044, 3068, 3075, 3081, 3083, 3086, 3096, 3125, 3130, 3183, 3205, 3289, 3495
Zero-point energy: 176.2 kcal/mol
Entropy at 298.15 K (vibrations below 60 cm^-1 counted as 60): 550.3 J/(mol K)
Rotational constants (GHz): 0.556, 0.341, 0.255

### C=CONc1c([C@@H](C)c2snnc2C)ccc(S)c1/C(O)=N/O, C14H16N4O3S2

Frequencies (harmonic, cm-1): 23, 30, 40, 44, 51, 64, 69, 83, 97, 126, 129, 150, 168, 186, 195, 208, 218, 236, 256, 267, 278, 288, 291, 306, 325, 365, 369, 406, 424, 438, 467, 526, 536, 552, 566, 587, 599, 635, 644, 649, 670, 697, 714, 721, 742, 782, 796, 835, 846, 853, 862, 895, 927, 948, 965, 974, 980, 981, 992, 997, 1021, 1063, 1079, 1090, 1120, 1156, 1174, 1184, 1220, 1227, 1260, 1282, 1288, 1295, 1324, 1327, 1331, 1345, 1359, 1407, 1411, 1422, 1424, 1470, 1490, 1491, 1492, 1502, 1507, 1512, 1555, 1614, 1638, 1684, 1703, 2726, 3034, 3044, 3091, 3114, 3114, 3130, 3145, 3179, 3182, 3200, 3207, 3285, 3482, 3715, 3857
Zero-point energy: 183.0 kcal/mol
Entropy at 298.15 K (vibrations below 60 cm^-1 counted as 60): 682.7 J/(mol K)
Rotational constants (GHz): 0.353, 0.149, 0.121